# Calculated tautomers (isolated molecules, 298.15 K, from a machine-learned potential, ±3 kJ/mol)

tautomer A                 tautomer B                 ΔH (A to B) (kJ/mol)  ΔG (A to B) (kJ/mol)
CC(=O)OCN(C)C(=O)CCC(=O)O  CC(=O)OCN(C)C(O)=CCC(=O)O  83.2                  88.2
CC(=O)OCN(C)C(=O)CCC(=O)O  C=C(O)OCN(C)C(=O)CCC(=O)O  102.6                 108.7
CC(=O)OCN(C)C(=O)CCC(=O)O  CC(=O)OCN(C)C(O)=CC=C(O)O  164.6                 172.9
CC(=O)OCN(C)C(=O)CCC(=O)O  C=C(O)OCN(C)C(=O)CC=C(O)O  196.6                 200.9
CC(=O)Oc1cnc(C(C)C)nc1     C=C(O)OC1=CNC(=C(C)C)N=C1  203.8                 201.9
CC(=O)Oc1cnc(C(C)C)nc1     C=C(O)Oc1cnc(C(C)C)nc1     103.7                 105.3
CC(=O)Oc1cnc(C(C)C)nc1     CC(=O)OC1=CNC(=C(C)C)N=C1  102.3                 98.1